# Conformers of C=C(CO/C=C/Br)c1ccc(OC)cc1, calculated (isolated molecules, atoms numbered as in the SMILES, hydrogens last, machine-learned potential, ±0.4 kJ/mol)

conformer: shape | relative energy (kJ/mol)
1: C1-C2-C3-O4 -140°; C2-C3-O4-C5 69°; C3-O4-C5-C6 1°; C1-C2-C8-C9 -149°; C10-C11-O12-C13 0° | 0.00
2: C1-C2-C3-O4 -126°; C2-C3-O4-C5 -177°; C3-O4-C5-C6 -1°; C1-C2-C8-C9 26°; C10-C11-O12-C13 180° | 0.08
3: C1-C2-C3-O4 -102°; C2-C3-O4-C5 -179°; C3-O4-C5-C6 0°; C1-C2-C8-C9 -25°; C10-C11-O12-C13 180° | 0.24
4: C1-C2-C3-O4 -103°; C2-C3-O4-C5 -179°; C3-O4-C5-C6 0°; C1-C2-C8-C9 -27°; C10-C11-O12-C13 2° | 1.02
5: C1-C2-C3-O4 4°; C2-C3-O4-C5 -180°; C3-O4-C5-C6 0°; C1-C2-C8-C9 -137°; C10-C11-O12-C13 180° | 1.44